Calculated enthalpies of isomers (isolated molecules, 298.15 K, ±1.1 kJ/mol)

C10H20OS

| isomer | enthalpy above the lowest of these (kJ/mol) |
| --- | --- |
| CS[C@@H]1CCC[C@@H](C(C)(C)C)O1 | 0 |
| CS[C@@H]1CCC[C@H](C(C)(C)C)O1 | 3 |

C13H26NO3PS

| isomer | enthalpy above the lowest of these (kJ/mol) |
| --- | --- |
| CP(C)[C@@H]1CCC[C@H]1S(=O)(=O)N[C@@H]1CCCCCO1 | 2 |
| CP(C)[C@@H]1CCC[C@H]1S(=O)(=O)N[C@H]1CCCCCO1 | 0 |
| CP(C)[C@@H]1CCC[C@@H]1S(=O)(=O)N[C@@H]1CCCCCO1 | 13 |
| CP(C)[C@@H]1CCC[C@@H]1S(=O)(=O)N[C@H]1CCCCCO1 | 7 |